Vibrations of CC(C)(C)[C@]1(C(=O)Oc2cn[nH]c2)CCC[C@H](C(N)=O)C1, C15H23N3O3 (computed, isolated molecules, harmonic)

Frequencies (harmonic, cm-1): 10, 20, 30, 48, 68, 94, 116, 120, 149, 181, 209, 231, 237, 255, 262, 284, 289, 304, 321, 328, 334, 350, 363, 371, 386, 404, 428, 462, 506, 510, 518, 544, 577, 595, 636, 658, 692, 699, 735, 762, 784, 802, 824, 852, 874, 882, 903, 922, 936, 943, 952, 956, 963, 968, 981, 1018, 1045, 1054, 1056, 1061, 1084, 1096, 1120, 1128, 1159, 1160, 1202, 1214, 1236, 1247, 1255, 1263, 1276, 1283, 1317, 1329, 1337, 1344, 1362, 1377, 1383, 1383, 1393, 1407, 1409, 1425, 1434, 1439, 1480, 1485, 1491, 1495, 1499, 1502, 1510, 1513, 1518, 1520, 1527, 1614, 1626, 1763, 1786, 3029, 3030, 3031, 3035, 3036, 3039, 3048, 3071, 3077, 3085, 3102, 3105, 3109, 3117, 3122, 3125, 3126, 3130, 3279, 3315, 3604, 3691, 3745
Zero-point energy: 236.3 kcal/mol
Entropy at 298.15 K (vibrations below 60 cm^-1 counted as 60): 615.2 J/(mol K)
Rotational constants (GHz): 0.367, 0.257, 0.192